Computed enthalpies of homolysis (gas phase, 298.15 K, some bonds left out, from a machine-learned potential, ±0.5 kcal/mol)

**CC(C)CNC(=O)CC=O**

| bond | radicals formed | enthalpy of homolysis (kcal/mol) |
| --- | --- | --- |
| C-C | [CH2]C(=O)NCC(C)C + [CH]=O | 80.6 |
| C-C | CC(C)CN[C]=O + [CH2]C=O | 81.2 |
| C-C | C[CH]C + [CH2]NC(=O)CC=O | 82.0 |
| C-H | CC(C)CNC(=O)[CH]C=O + [H] | 89.8 |
| C-C | [CH3] + C[CH]CNC(=O)CC=O | 89.9 |
| C-H | CC(C)CNC(=O)C[C]=O + [H] | 90.0 |
| C-H | CC(C)[CH]NC(=O)CC=O + [H] | 93.6 |
| C-H | C[C](C)CNC(=O)CC=O + [H] | 98.0 |
| C-N | [CH2]C(C)C + [NH]C(=O)CC=O | 99.2 |
| C-N | CC(C)C[NH] + O=[C]CC=O | 99.6 |
| C-H | [CH2]C(C)CNC(=O)CC=O + [H] | 101.8 |
| N-H | CC(C)C[N]C(=O)CC=O + [H] | 109.8 |

**CC(C)(C)CCO[N+](=O)[O-]**

| bond | radicals formed | enthalpy of homolysis (kcal/mol) |
| --- | --- | --- |
| N-O | CC(C)(C)CC[O] + O=[N+][O-] | 41.8 |
| C-O | [CH2]CC(C)(C)C + [O][N+](=O)[O-] | 82.8 |
| C-C | [CH3] + C[C](C)CCO[N+](=O)[O-] | 86.4 |
| C-C | C[C](C)C + [CH2]CO[N+](=O)[O-] | 86.9 |
| C-C | [CH2]C(C)(C)C + [CH2]O[N+](=O)[O-] | 90.0 |
| C-H | CC(C)(C)C[CH]O[N+](=O)[O-] + [H] | 97.4 |
| C-H | CC(C)(C)[CH]CO[N+](=O)[O-] + [H] | 98.9 |
| C-H | [CH2]C(C)(C)CCO[N+](=O)[O-] + [H] | 101.9 |

**C#Cc1cncc(N(C)C)c1**

| bond | radicals formed | enthalpy of homolysis (kcal/mol) |
| --- | --- | --- |
| C-N | C#Cc1cncc([N]C)c1 + [CH3] | 70.7 |
| C-H | C#Cc1cncc(N([CH2])C)c1 + [H] | 90.5 |
| C-N | C#Cc1c[c]cnc1 + C[N]C | 95.2 |
| C-H | C#Cc1cn[c]c(N(C)C)c1 + [H] | 104.7 |
| C-H | C#Cc1[c]ncc(N(C)C)c1 + [H] | 109.2 |
| C-H | C#Cc1[c]c(N(C)C)cnc1 + [H] | 112.2 |
| C-H | [C]#Cc1cncc(N(C)C)c1 + [H] | 130.6 |
| C-C | [C]#C + CN(C)c1c[c]cnc1 | 139.4 |

**NC(=O)c1nc(-c2ccccc2)cs1**

| bond | radicals formed | enthalpy of homolysis (kcal/mol) |
| --- | --- | --- |
| C-C | N[C]=O + [c]1nc(-c2ccccc2)cs1 | 102.7 |
| C-N | [NH2] + O=[C]c1nc(-c2ccccc2)cs1 | 103.6 |
| C-H | NC(=O)c1nc(-c2[c]cccc2)cs1 + [H] | 112.1 |
| C-H | NC(=O)c1nc(-c2c[c]ccc2)cs1 + [H] | 112.7 |
| C-H | NC(=O)c1nc(-c2cc[c]cc2)cs1 + [H] | 113.0 |
| N-H | [NH]C(=O)c1nc(-c2ccccc2)cs1 + [H] | 116.1 |
| C-H | NC(=O)c1nc(-c2ccccc2)[c]s1 + [H] | 118.0 |
| C-C | NC(=O)c1n[c]cs1 + [c]1ccccc1 | 121.5 |

**COC(CCC#N)OC**

| bond | radicals formed | enthalpy of homolysis (kcal/mol) |
| --- | --- | --- |
| C-O | [CH3] + COC([O])CCC#N | 82.6 |
| C-C | [CH2]C(OC)OC + [CH2]C#N | 84.7 |
| C-O | C[O] + CO[CH]CCC#N | 88.3 |
| C-C | CO[CH]OC + [CH2]CC#N | 90.3 |
| C-H | COC(C[CH]C#N)OC + [H] | 94.1 |
| C-H | CO[C](CCC#N)OC + [H] | 95.9 |
| C-H | [CH2]OC(CCC#N)OC + [H] | 97.7 |
| C-H | COC([CH]CC#N)OC + [H] | 101.7 |
| C-C | [CH2]CC(OC)OC + [C]#N | 121.0 |

**FC(F)c1ccsc1**

| bond | radicals formed | enthalpy of homolysis (kcal/mol) |
| --- | --- | --- |
| C-H | F[C](F)c1ccsc1 + [H] | 94.9 |
| C-C | F[CH]F + [c]1ccsc1 | 108.4 |
| C-F | [F] + F[CH]c1ccsc1 | 108.5 |
| C-H | FC(F)c1[c]csc1 + [H] | 116.2 |
| C-H | FC(F)c1c[c]sc1 + [H] | 118.0 |
| C-H | FC(F)c1[c]scc1 + [H] | 119.3 |

**O=C(CCc1ccccc1)OO[N+](=O)[O-]**

| bond | radicals formed | enthalpy of homolysis (kcal/mol) |
| --- | --- | --- |
| N-O | [O]OC(=O)CCc1ccccc1 + O=[N+][O-] | 29.2 |
| O-O | [O]C(=O)CCc1ccccc1 + [O][N+](=O)[O-] | 31.1 |
| C-C | [CH2]C(=O)OO[N+](=O)[O-] + [CH2]c1ccccc1 | 75.3 |
| C-H | O=C(C[CH]c1ccccc1)OO[N+](=O)[O-] + [H] | 89.6 |
| C-H | O=C([CH]Cc1ccccc1)OO[N+](=O)[O-] + [H] | 94.5 |
| C-C | [CH2]CC(=O)OO[N+](=O)[O-] + [c]1ccccc1 | 103.8 |
| C-H | O=C(CCc1[c]cccc1)OO[N+](=O)[O-] + [H] | 112.3 |
| C-H | O=C(CCc1c[c]ccc1)OO[N+](=O)[O-] + [H] | 112.7 |
| C-H | O=C(CCc1cc[c]cc1)OO[N+](=O)[O-] + [H] | 113.0 |

**CCCC=NCS(C)(=O)=O**

| bond | radicals formed | enthalpy of homolysis (kcal/mol) |
| --- | --- | --- |
| C-S | [CH2]N=CCCC + C[S](=O)=O | 61.4 |
| C-S | CCCC=NC[S](=O)=O + [CH3] | 73.1 |
| C-N | CCCC=[N] + [CH2]S(C)(=O)=O | 78.6 |
| C-C | [CH2]C + [CH2]C=NCS(C)(=O)=O | 78.7 |
| C-H | CC[CH]C=NCS(C)(=O)=O + [H] | 88.0 |
| C-C | [CH3] + [CH2]CC=NCS(C)(=O)=O | 90.4 |
| C-H | CCCC=N[CH]S(C)(=O)=O + [H] | 93.2 |
| C-C | [CH2]CC + [CH]=NCS(C)(=O)=O | 94.1 |
| C-H | CCC[C]=NCS(C)(=O)=O + [H] | 98.7 |
| C-H | C[CH]CC=NCS(C)(=O)=O + [H] | 98.7 |
| C-H | [CH2]CCC=NCS(C)(=O)=O + [H] | 102.5 |
| C-H | [CH2]S(=O)(=O)CN=CCCC + [H] | 104.6 |